**Calculated conformers (gas phase, atoms numbered as in the SMILES, hydrogens last, from a machine-learned potential, ±0.4 kJ/mol)**

FC(F)(F)O[C@H]1NCOC[C@H]1NCn1cnnc1

| conformer | shape | energy above the lowest (kJ/mol) |
| --- | --- | --- |
| 1 | F1-C2-O5-C6 -174°; C2-O5-C6-N7 92°; C10-C11-N12-C13 -84°; C11-N12-C13-N14 60°; N12-C13-N14-C15 -103°; O5 on C6 axial; N12 on C11 equatorial | 0.00 |
| 2 | F1-C2-O5-C6 -60°; C2-O5-C6-N7 95°; C10-C11-N12-C13 -172°; C11-N12-C13-N14 61°; N12-C13-N14-C15 60°; O5 on C6 equatorial; N12 on C11 axial | 9.24 |
| 3 | F1-C2-O5-C6 63°; C2-O5-C6-N7 93°; C10-C11-N12-C13 -175°; C11-N12-C13-N14 51°; N12-C13-N14-C15 66°; O5 on C6 axial; N12 on C11 equatorial | 10.92 |
| 4 | F1-C2-O5-C6 58°; C2-O5-C6-N7 129°; C10-C11-N12-C13 -100°; C11-N12-C13-N14 -73°; N12-C13-N14-C15 131°; O5 on C6 equatorial; N12 on C11 axial | 12.73 |
| 5 | F1-C2-O5-C6 -180°; C2-O5-C6-N7 92°; C10-C11-N12-C13 -64°; C11-N12-C13-N14 -168°; N12-C13-N14-C15 56°; O5 on C6 axial; N12 on C11 equatorial | 13.49 |

CNc1cccc2nncc(OC)c12

| conformer | shape | energy above the lowest (kJ/mol) |
| --- | --- | --- |
| 1 | C1-N2-C3-C4 -9°; C10-C11-O12-C13 0° | 0.00 |
| 2 | C1-N2-C3-C4 -14°; C10-C11-O12-C13 -85° | 13.42 |